# Calculated enthalpies of isomers (isolated molecules, 298.15 K)

## C15H14O2 (±0.3 kcal/mol)

isomer	enthalpy above the lowest of these (kcal/mol)
Cc1ccc(/C=C/C(=O)Cc2ccco2)cc1	0.0
Cc1ccc(/C=C\C(=O)Cc2ccco2)cc1	4.1

## C7H12O2 (±0.19 kcal/mol)

isomer	enthalpy above the lowest of these (kcal/mol)
CC(C)[C@@H]1O[C@H]1[C@H]1CO1	0.0
CC(C)[C@@H]1O[C@H]1[C@@H]1CO1	0.2
CC(C)[C@@H]1O[C@@H]1[C@H]1CO1	1.1
CC(C)[C@@H]1O[C@@H]1[C@@H]1CO1	1.5

## C16H18O5S2 (±0.3 kcal/mol)

isomer	enthalpy above the lowest of these (kcal/mol)
COc1ccccc1[C@@H](C)/C=C\Oc1sccc1S(=O)(=O)CO	0.0
COc1ccccc1[C@@H](C)/C=C/Oc1sccc1S(=O)(=O)CO	1.4

## C9H11NO2 (±0.2 kcal/mol)

isomer	enthalpy above the lowest of these (kcal/mol)
N#CC[C@@H]1COC(=O)[C@H]1C1CC1	0.0
N#CC[C@@H]1COC(=O)[C@@H]1C1CC1	0.9

## C10H19Br (±0.2 kcal/mol)

isomer	enthalpy above the lowest of these (kcal/mol)
CC(C)(C)[C@@H]1CCCC[C@@H]1Br	0.0
CC(C)(C)[C@@H]1CCCC[C@H]1Br	3.0

## C8H12N2O (±0.5 kcal/mol)

isomer	enthalpy above the lowest of these (kcal/mol)
CC(C)[C@@H]1CC(=O)N(C#N)C1	0.0
N#C[C@@H]1C[C@H]2CCOC[C@H]2N1	17.8
C#CCCNC(=O)[C@@H](N)C=C	43.9
CN(/C=C/[C@@H]1CO1)CCC#N	54.5

## C20H32N2O (±0.3 kcal/mol)

isomer	enthalpy above the lowest of these (kcal/mol)
CC(C)c1ccccc1N(C)C/N=C(\[C@@H]1CCOC1)C(C)(C)C	0.0
CC(C)c1ccccc1N(C)C/N=C(/[C@@H]1CCOC1)C(C)(C)C	3.2

## C6H11N3O3 (±0.2 kcal/mol)

isomer	enthalpy above the lowest of these (kcal/mol)
CC(=O)NC/C=C\CN[N+](=O)[O-]	0.0
CC(=O)NC/C=C/CN[N+](=O)[O-]	3.6